# Bond strengths of C=CS(=O)(=O)CCBr (calculated, isolated molecules, 298.15 K, ±0.5 kcal/mol)

| bond | radicals formed | bond dissociation enthalpy (kcal/mol) |
| --- | --- | --- |
| C-H | C=[C]S(=O)(=O)CCBr + hydrogen atom, [H] | 111.2 |
| C-H | [CH]=CS(=O)(=O)CCBr + hydrogen atom, [H] | 110.9 |
| C-H | C=CS(=O)(=O)[CH]CBr + hydrogen atom, [H] | 97.6 |
| C-H | C=CS(=O)(=O)C[CH]Br + hydrogen atom, [H] | 97.3 |
| C-C | [CH2]S(=O)(=O)C=C + [CH2]Br | 90.9 |
| C-S | vinyl radical, [CH]=C + O=[S](=O)CCBr | 79.6 |
| C-Br | [CH2]CS(=O)(=O)C=C + bromine atom, [Br] | 68.5 |
| C-S | C=C[S](=O)=O + [CH2]CBr | 67.9 |